Calculated enthalpies of isomers (gas phase, 298.15 K)

C10H17ClS (±0.2 kcal/mol):

isomer: enthalpy above the lowest of these (kcal/mol)
S[C@H]1CC[C@H]2CCCC[C@@H]2[C@H]1Cl: 6.8
S[C@H]1CC[C@H]2CCCC[C@H]2[C@H]1Cl: 6.5
S[C@H]1CC[C@@H]2CCCC[C@H]2[C@@H]1Cl: 5.9
S[C@H]1CC[C@@H]2CCCC[C@H]2[C@H]1Cl: 0.0

C10H10BrFO2 (±0.6 kcal/mol):

COC(=O)[C@H](Br)Cc1ccc(F)cc1: 9.7
O=C(O)[C@H](Br)CCc1ccc(F)cc1: 0.0

C8H9F3N2O (±0.6 kcal/mol):

C=C[C@H](CC#N)N/C=C\OC(F)(F)F: 43.9
Cc1c(NN)cccc1OC(F)(F)F: 25.2
FC(F)(F)Oc1[nH]cc2c1CCCN2: 17.2
NCc1cc(CO)nc(C(F)(F)F)c1: 10.0
C[C@H](OC(F)(F)F)c1cnccc1N: 0.0

C8H6Cl2N6O2 (±0.3 kcal/mol):

C[C@H](Cl)O/C(=N\c1nncnc1Cl)c1cnno1: 4.3
C[C@H](Cl)O/C(=N/c1nncnc1Cl)c1cnno1: 0.0

C6H9NO2S (±0.2 kcal/mol):

O=[N+]([O-])[C@H]1C=CCC[C@H]1S: 0.8
O=[N+]([O-])[C@H]1C=CCC[C@@H]1S: 0.0

C8H9ClO2 (±0.2 kcal/mol):

CC#C[C@H]1COC(=O)[C@H]1CCl: 0.4
CC#C[C@H]1COC(=O)[C@@H]1CCl: 0.0